Calculated geometry (isolated molecules, Å, at the energy minimum)

17
C6H8O3
C 1.41 2.38 -0.56
O 2.59 2.24 -0.73
O -1.46 2.23 -1.19
H 0.91 3.36 -0.71
C 1.14 -0.06 -0.05
C -0.72 1.29 -1.10
H 2.18 -0.14 -0.31
H -0.94 -2.78 1.85
C 0.47 -1.15 0.33
C 0.47 1.27 -0.14
H -0.84 0.39 -1.72
C -1.44 -2.31 1.00
H -2.47 -2.11 1.26
H -1.41 -2.99 0.15
H 0.92 -2.13 0.40
O -0.84 -1.07 0.68
H 0.05 1.58 0.82
SMILES: CO/C=C\C(C=O)C=O

28
C15H11NO
C -0.44 2.13 -0.61
C -0.80 0.80 -0.41
H 2.81 1.97 0.30
H -0.17 4.70 -1.95
C -0.09 -3.58 1.56
H 0.74 5.95 -1.07
C 1.44 0.31 0.32
H 0.92 -1.77 2.06
H -0.55 5.03 -0.27
C -1.47 -3.51 -0.42
C -0.96 -4.21 0.67
C 1.80 1.63 0.11
H -2.14 -4.00 -1.11
N -1.62 -6.69 1.05
C 1.29 3.97 -0.55
C -1.11 -2.19 -0.62
C 0.14 -0.13 0.05
C -0.24 -1.54 0.27
C 0.26 -2.26 1.36
C -1.33 -5.58 0.88
H -1.81 0.48 -0.60
H -1.49 -1.65 -1.48
H 2.18 -0.40 0.66
H 0.29 -4.13 2.41
C 0.86 2.55 -0.35
C 0.26 4.98 -0.99
O 2.44 4.30 -0.35
H -1.19 2.82 -0.96
SMILES: CC(=O)c1ccc(-c2ccc(C#N)cc2)cc1

39
C14H17N5O3
H 1.29 1.74 1.52
C 2.13 0.19 0.54
O 3.38 0.79 2.50
N 0.28 1.65 -1.58
C -4.97 -2.03 -0.68
C -0.86 -2.07 0.93
H -2.35 0.93 -0.93
C 1.35 -0.89 1.26
H 5.60 2.70 -2.16
C 5.20 2.35 -1.23
H 0.93 2.41 -1.73
N 4.48 1.30 -1.01
C -6.28 -1.65 -1.33
C -0.63 0.16 0.08
H -6.58 -2.46 -1.99
C 4.29 1.38 0.36
H -4.28 -0.19 -1.18
C -2.71 -1.06 -0.20
O -4.80 -3.12 -0.17
C -0.07 -0.93 0.75
H 1.82 -1.87 1.12
H 0.67 0.83 -2.02
C -2.16 -2.16 0.47
H -6.24 -0.72 -1.89
C 0.15 1.43 -0.15
H -2.75 -3.05 0.62
H -0.43 2.27 0.25
O 5.49 3.07 -0.14
N 4.87 2.41 0.92
N -4.02 -1.04 -0.72
H 3.98 1.53 2.66
N 1.43 1.47 0.56
H -0.43 -2.93 1.45
H 4.05 -0.57 1.10
H -7.04 -1.56 -0.55
C 3.52 0.39 1.15
H 2.28 -0.09 -0.51
H 1.36 -0.68 2.33
C -1.94 0.08 -0.39
SMILES: CC(=O)Nc1ccc2c(c1)[C@H](N)N[C@@H]([C@H](O)c1ncon1)C2

21
C9H7BrF3N
H 0.09 1.15 -1.69
C -0.13 0.69 -0.74
H 3.12 -2.25 -1.21
C -1.18 1.20 0.02
Br 3.47 -1.10 -3.39
H -0.99 -0.90 2.67
N 2.38 -1.96 -0.58
C 2.01 -0.31 -2.40
C -1.48 0.63 1.25
H 1.13 -0.38 -3.04
C 1.74 -0.98 -1.06
C 0.29 -0.97 0.96
F -2.95 2.41 1.75
H 0.87 -1.81 1.30
C -2.63 1.14 2.06
F -2.37 1.11 3.37
H -1.74 2.05 -0.33
H 2.27 0.73 -2.26
C -0.75 -0.46 1.72
C 0.61 -0.40 -0.28
F -3.74 0.41 1.87
SMILES: N=C(CBr)c1ccc(C(F)(F)F)cc1

28
C12H12N2O2
C -2.70 4.70 1.07
H -3.73 4.78 0.74
H 2.19 -1.42 1.50
C 1.15 -1.43 -1.75
C 1.62 -1.87 -0.51
C 1.91 -0.88 0.60
O -3.14 2.49 1.91
H 2.20 -3.59 0.63
N 0.57 1.23 0.56
C -0.69 1.53 1.04
C 0.74 -0.01 0.89
C -2.39 3.24 1.32
C 1.84 -3.23 -0.32
H -0.56 3.45 0.37
O -0.30 -0.56 1.54
C -1.24 0.45 1.64
N -1.18 2.82 0.85
H 2.73 -0.23 0.32
H -2.60 5.23 2.01
C 1.59 -4.14 -1.35
H 0.97 -0.37 -1.90
H 0.92 -4.39 -3.37
C 0.90 -2.33 -2.77
H -2.16 0.24 2.13
H 1.77 -5.19 -1.19
C 1.12 -3.69 -2.58
H -2.04 5.15 0.34
H 0.52 -1.97 -3.72
SMILES: CC(=O)Nc1coc(Cc2ccccc2)n1